**Vibrations (calculated, isolated molecules, harmonic)**

COc1nnnc(/C=N\O)c1/C=N/O, C6H7N5O3:

Harmonic vibrations (cm^-1): 54, 66, 80, 104, 120, 144, 177, 189, 228, 238, 284, 361, 370, 385, 416, 434, 475, 541, 551, 582, 640, 672, 750, 790, 854, 880, 921, 932, 944, 979, 1011, 1044, 1132, 1161, 1184, 1216, 1264, 1289, 1308, 1333, 1390, 1423, 1447, 1496, 1505, 1510, 1581, 1603, 1681, 1699, 3069, 3155, 3158, 3184, 3208, 3835, 3840
Zero-point energy: 92.8 kcal/mol
Entropy at 298.15 K (vibrations below 60 cm^-1 counted as 60): 480.7 J/(mol K)
Rotational constants (GHz): 0.946, 0.588, 0.411

COc1nnnc(/C=N\O)c1/C=N\O, C6H7N5O3:

Harmonic vibrations (cm^-1): 54, 60, 81, 128, 158, 172, 177, 191, 217, 281, 318, 331, 401, 455, 464, 507, 534, 562, 621, 682, 690, 775, 818, 832, 868, 872, 882, 926, 947, 970, 1013, 1070, 1110, 1159, 1184, 1214, 1290, 1334, 1349, 1378, 1387, 1423, 1498, 1500, 1507, 1532, 1580, 1597, 1632, 1689, 3072, 3159, 3188, 3198, 3214, 3358, 3833
Zero-point energy: 93.6 kcal/mol
Entropy at 298.15 K (vibrations below 60 cm^-1 counted as 60): 468.9 J/(mol K)
Rotational constants (GHz): 1.006, 0.571, 0.387

COc1nnnc(S(C)(=O)=O)c1C=O, C6H7N3O4S:

Harmonic vibrations (cm^-1): 8, 43, 73, 133, 144, 152, 188, 197, 218, 253, 255, 265, 308, 315, 360, 414, 476, 519, 540, 549, 616, 664, 738, 774, 812, 844, 947, 979, 982, 996, 1028, 1081, 1134, 1181, 1183, 1207, 1259, 1315, 1359, 1379, 1410, 1449, 1450, 1455, 1496, 1499, 1505, 1558, 1576, 1756, 3035, 3069, 3074, 3162, 3175, 3193, 3202
Zero-point energy: 90.0 kcal/mol
Entropy at 298.15 K (vibrations below 60 cm^-1 counted as 60): 486.8 J/(mol K)
Rotational constants (GHz): 1.164, 0.465, 0.357